Calculated reaction enthalpies from bond strengths (gas phase, 298.15 K, bond dissociation enthalpies in kJ/mol, ±3 kJ/mol)

O=C(NC(Cl)C(=O)O)c1ccccc1 + Cl → O=C(NC(Cl)(Cl)C(=O)O)c1ccccc1 + [H][H]; broken C-H in O=C(NC(Cl)C(=O)O)c1ccccc1 382.9, Cl-H in Cl 431.1; formed C-Cl in O=C(NC(Cl)(Cl)C(=O)O)c1ccccc1 277.2, H-H in [H][H] 435.4; ΔH 814.0 - 712.6 = 101.4 kJ/mol

O=C(NC(Cl)C(F)(F)F)c1ccccc1 + CCl → CC(Cl)(NC(=O)c1ccccc1)C(F)(F)F + Cl; broken C-H in O=C(NC(Cl)C(F)(F)F)c1ccccc1 417.7, C-Cl in CCl 349.7; formed C-C in CC(Cl)(NC(=O)c1ccccc1)C(F)(F)F 375.4, H-Cl in Cl 431.1; ΔH 767.4 - 806.5 = -39.1 kJ/mol